## Reaction enthalpies from bond strengths, computed (gas phase, 298.15 K, bond dissociation enthalpies in kcal/mol, machine-learned potential, ±0.5 kcal/mol)

CSCC(O)CSC + ClCl (chlorine) → CSCC(O)Cl + CSCCl
Broken: C-C in CSCC(O)CSC 77.7, Cl-Cl in ClCl (chlorine) 57.8
Formed: C-Cl in CSCC(O)Cl 82.1, C-Cl in CSCCl 76.0
ΔH = 135.5 - 158.1 = -22.6 kcal/mol